Isomers (calculated, isolated molecules, 298.15 K)

C9H21N (±0.5 kcal/mol)

isomer: relative enthalpy (kcal/mol)
- CC(C)[C@@H](N)CC(C)(C)C: 0.0
- CC(C)(C)CCCCCN: 2.5
- CN(C)CCCC(C)(C)C: 12.3

C6H6N6O (±0.6 kcal/mol)

- O=C(Nc1nnc[nH]1)c1c[nH]cn1: 0.0
- O=C(Nc1cnc[nH]1)c1c[nH]nn1: 18.1
- O=C(Nc1cnn[nH]1)c1cnc[nH]1: 19.5
- c1ncnc(OCc2cn[nH]n2)n1: 32.6
- Oc1cnc(Nc2cc[nH]n2)nn1: 37.9
- CC(=O)Nc1nnnc2[nH]ncc12: 41.8
- CC(=O)N/C=C\n1nnc(C#N)n1: 45.9
- O=C(Cc1cn[nH]c1)n1cnnn1: 51.2
- c1nncc(OCn2nccn2)n1: 63.6
- O[C@@H](c1cnnnc1)c1cnn[nH]1: 83.8
- c1cnnc(CNc2nnon2)c1: 93.1

C8H17N3O2 (±0.6 kcal/mol)

- CC(C)(C)CNC(=O)NCC(N)=O: 0.0
- CC(C)(C)[C@@H](N)C(=O)NCC(N)=O: 5.8
- CC(=O)NCN(C)C(=O)CN(C)C: 31.1
- NC(=O)OCC[C@@H]1CCNCNC1: 32.0
- CC(=O)N(CO)[C@@H]1C[C@@H](CN)CN1: 36.2
- COC(=O)[C@@]1(N)CCCNC[C@@H]1N: 39.5
- CC(=O)CNC(=O)[C@@H](CN)N(C)C: 39.6
- COC(=O)[C@@]1(NN)CCC[C@@H](N)C1: 49.4
- COC(=O)N1CCN(N(C)C)CC1: 63.5
- C[C@@H]1O[C@H](NN)[C@@H]2[C@H]1CC[C@@H]2NO: 92.4
- CC(=O)ON1CCN(N(C)C)CC1: 99.6
- CC(C)(C)N1CCN([N+](=O)[O-])CC1: 114.4

C10H11NO2 (±0.2 kcal/mol)

- CC(=O)/C=C(\O)c1ccc(N)cc1: 0.0
- CC(=O)/C=C(/O)c1ccc(N)cc1: 13.8

C9H9F3O3S (±0.7 kcal/mol)

- O=C(Cc1cccs1)C[C@@H](O)OC(F)(F)F: 0.0
- CS(=O)(=O)COc1cccc(C(F)(F)F)c1: 16.0
- CS(=O)(=O)c1oc(C(F)(F)F)cc1C1CC1: 46.4

C10H17NO3 (±0.2 kcal/mol)

- CC(=O)C[C@@H]1C[C@H]1C[C@@H](O)NC(C)=O: 0.0
- CC(=O)C[C@@H]1C[C@H]1C[C@H](O)NC(C)=O: 0.6
- CC(=O)C[C@@H]1C[C@@H]1C[C@H](O)NC(C)=O: 4.2
- CC(=O)C[C@@H]1C[C@@H]1C[C@@H](O)NC(C)=O: 4.7